Enthalpies of isomers (computed, isolated molecules, 298.15 K, ±0.2 kcal/mol)

C8H13NO2

isomer: enthalpy above the lowest of these (kcal/mol)
C=C[C@@H]1C[C@H](N(C)C)OC1=O: 0.1
C=C[C@@H]1C[C@@H](N(C)C)OC1=O: 0.0

C6H12BNO2

NC/C=C\[C@@H]1C[C@H]1B(O)O: 1.3
NC/C=C/[C@@H]1C[C@@H]1B(O)O: 1.0
NC/C=C\[C@@H]1C[C@@H]1B(O)O: 0.3
NC/C=C/[C@@H]1C[C@H]1B(O)O: 0.0

C11H20N2O3

CC(=O)O[C@@H]1CC[C@H](N(C)C)C[C@H]1C(N)=O: 1.2
CC(=O)O[C@@H]1CC[C@H](N(C)C)C[C@@H]1C(N)=O: 1.0
CC(=O)O[C@@H]1CC[C@@H](N(C)C)C[C@H]1C(N)=O: 0.6
CC(=O)O[C@@H]1CC[C@@H](N(C)C)C[C@@H]1C(N)=O: 0.0

C11H16O3

CC(=O)O[C@@H]1C[C@@H](C2CC2)CCC1=O: 1.2
CC(=O)O[C@@H]1C[C@H](C2CC2)CCC1=O: 0.0